Calculated positions (Å), displacements from the relaxed shape (Å), forces (eV/Å, ±0.009) and work on the way back, half of force times distance (eV), distorted molecules. Atoms in the order of the SMILES, hydrogens last

**C[Si](C)(C)[C@@H](O)/C=C/C(=O)[C@@H]1CO1**

29
positions, displacements, forces, work
C -0.398 0.518 -2.064 0.030 0.000 0.017 0.020 -0.446 -0.766 0.006
Si -1.079 1.528 -0.707 0.106 0.009 -0.001 -4.025 -0.050 -1.326 0.213
C -2.945 2.005 -1.207 -0.012 -0.008 -0.092 2.031 -5.812 3.989 0.172
C -0.161 3.029 -0.309 -0.020 0.017 -0.007 -1.732 1.386 -2.915 -0.039
C -1.288 0.458 0.781 -0.033 0.054 -0.066 1.632 -1.283 4.114 0.197
O -2.059 -0.711 0.607 -0.001 0.004 0.125 1.142 17.909 -18.205 1.103
C 0.177 0.175 1.385 0.067 0.135 0.095 -10.657 -14.304 -10.210 1.808
C 0.679 -1.029 1.150 -0.001 0.134 0.019 -1.054 -4.264 -1.001 0.295
C 2.030 -1.414 1.547 -0.038 -0.026 -0.031 2.693 2.665 0.846 0.099
O 2.769 -0.505 2.025 0.028 0.045 -0.125 -1.137 -2.460 -0.773 0.023
C 2.622 -2.797 1.241 -0.057 -0.077 -0.031 6.632 7.203 5.955 0.559
C 2.498 -3.393 -0.007 -0.043 -0.105 0.069 1.515 2.861 -7.131 0.429
O 1.841 -3.754 1.078 0.050 0.054 0.065 -6.721 -7.774 1.121 0.341
H -0.337 1.081 -2.979 0.045 -0.016 0.026 -0.028 0.598 -0.422 0.011
H -1.027 -0.336 -2.342 -0.007 0.041 -0.073 0.101 0.073 0.488 0.017
H 0.606 0.188 -1.891 0.019 -0.020 -0.063 0.602 -0.440 0.262 -0.002
H -3.334 2.534 -0.407 0.042 -0.065 -0.097 -0.867 0.877 2.029 0.145
H -2.984 2.638 -1.928 -0.018 0.023 0.096 -0.329 3.525 -5.315 0.212
H -3.553 1.059 -1.307 -0.003 -0.068 -0.038 0.638 1.151 -0.285 0.035
H -0.511 3.474 0.580 0.027 -0.084 0.025 -0.756 1.035 0.687 0.045
H -0.200 3.704 -1.288 -0.081 0.003 -0.139 0.465 -1.195 2.443 0.190
H 0.743 2.642 -0.053 -0.146 -0.091 0.025 3.356 -0.411 0.184 0.224
H -1.699 0.977 1.668 0.040 -0.010 0.024 -0.299 0.507 -0.639 0.016
H -2.110 -1.265 1.109 -0.022 0.056 -0.118 -0.802 -17.020 16.900 1.465
H 0.543 0.822 1.770 -0.159 -0.002 0.016 8.453 13.928 8.408 0.619
H 0.058 -2.014 0.659 -0.090 -0.029 -0.014 1.396 3.305 1.202 0.119
H 3.610 -3.044 1.897 0.052 -0.085 0.039 -2.159 0.996 -1.465 0.127
H 3.412 -3.831 -0.405 0.088 0.102 0.045 -0.479 -0.990 0.320 0.064
H 1.988 -2.729 -0.822 0.027 0.020 -0.007 0.365 -1.571 1.504 0.016

Sum of the work: 8.508 eV. Energy above the relaxed shape: 7.591 eV

**Cc1ccc([C@@H]2N[C@H]2C#N)cc1**

22
positions, displacements, forces, work
C -3.198 0.230 2.025 0.025 -0.027 0.066 -0.941 -0.228 -4.135 0.145
C -1.958 0.080 1.149 -0.002 0.029 -0.028 1.378 0.164 2.646 0.036
C -0.689 0.372 1.782 0.021 0.045 0.047 0.364 -2.152 -5.104 0.165
C 0.501 0.087 1.038 0.038 -0.041 0.025 -2.337 0.451 0.152 0.052
C 0.364 -0.402 -0.297 -0.043 -0.051 -0.005 2.966 1.242 1.520 0.099
C 1.622 -0.553 -1.066 -0.014 -0.022 0.037 -0.246 -0.134 -2.027 0.034
N 2.889 -0.468 -0.482 -0.035 -0.036 -0.066 1.776 -0.107 1.594 0.082
C 2.598 0.600 -1.405 0.050 -0.027 -0.043 -1.780 0.460 1.455 0.082
C 3.259 0.681 -2.663 0.035 -0.017 -0.030 -8.919 -1.607 16.569 0.391
N 3.739 0.784 -3.582 -0.039 0.058 0.067 8.945 1.752 -16.988 0.693
C -0.821 -0.619 -0.904 0.015 0.015 -0.046 -1.153 0.220 2.473 0.064
C -1.969 -0.442 -0.115 0.032 -0.007 0.016 -2.554 -0.444 -2.760 0.061
H -3.020 0.764 2.885 -0.001 0.026 -0.028 0.505 0.726 2.117 0.020
H -3.707 -0.728 2.141 0.009 -0.034 -0.018 0.156 0.173 0.400 0.006
H -3.878 0.870 1.406 0.046 -0.012 -0.001 0.125 -0.501 0.638 -0.006
H -0.631 0.678 2.744 0.022 -0.021 -0.005 0.039 1.050 2.798 0.018
H 1.469 0.308 1.468 0.043 -0.022 0.009 0.049 -0.230 -0.172 -0.003
H 1.622 -1.244 -1.890 0.060 -0.002 0.027 -0.638 -0.292 -0.271 0.023
H 3.531 -1.132 -0.890 -0.069 -0.080 -0.042 0.088 -0.047 0.083 0.003
H 2.295 1.525 -0.880 -0.020 -0.053 0.025 0.640 -0.405 -0.696 0.004
H -0.835 -1.018 -1.857 0.056 -0.007 0.014 -0.334 -0.577 -1.809 0.020
H -2.978 -0.678 -0.676 -0.019 -0.019 -0.093 1.872 0.488 1.516 0.093

Sum of the work: 2.082 eV. Energy above the relaxed shape: 1.975 eV